# Enthalpies of homolysis of NC(=O)C1CCC(CCCC2CC(S)C2)C1, calculated (gas phase, 298.15 K, ±0.6 kcal/mol)

{"bond": "N-H", "radicals_formed": "[NH]C(=O)C1CCC(CCCC2CC(S)C2)C1 + hydrogen atom, [H]", "enthalpy_of_homolysis_kcal_per_mol": 112.0}
{"bond": "C-H", "radicals_formed": "NC(=O)C1CCC(CCCC2[CH]C(S)C2)C1 + hydrogen atom, [H]", "enthalpy_of_homolysis_kcal_per_mol": 100.4}
{"bond": "C-H", "radicals_formed": "NC(=O)C1CCC(CCC[C]2CC(S)C2)C1 + hydrogen atom, [H]", "enthalpy_of_homolysis_kcal_per_mol": 99.1}
{"bond": "C-H", "radicals_formed": "NC(=O)C1CCC([CH]CCC2CC(S)C2)C1 + hydrogen atom, [H]", "enthalpy_of_homolysis_kcal_per_mol": 99.0}
{"bond": "C-H", "radicals_formed": "NC(=O)C1CCC(C[CH]CC2CC(S)C2)C1 + hydrogen atom, [H]", "enthalpy_of_homolysis_kcal_per_mol": 98.8}
{"bond": "C-H", "radicals_formed": "NC(=O)C1CCC(CC[CH]C2CC(S)C2)C1 + hydrogen atom, [H]", "enthalpy_of_homolysis_kcal_per_mol": 98.6}
{"bond": "C-N", "radicals_formed": "amino radical, [NH2] + O=[C]C1CCC(CCCC2CC(S)C2)C1", "enthalpy_of_homolysis_kcal_per_mol": 98.4}
{"bond": "C-H", "radicals_formed": "NC(=O)C1[CH]C(CCCC2CC(S)C2)CC1 + hydrogen atom, [H]", "enthalpy_of_homolysis_kcal_per_mol": 98.2}
{"bond": "C-H", "radicals_formed": "NC(=O)C1[CH]CC(CCCC2CC(S)C2)C1 + hydrogen atom, [H]", "enthalpy_of_homolysis_kcal_per_mol": 97.6}
{"bond": "C-H", "radicals_formed": "NC(=O)C1C[CH]C(CCCC2CC(S)C2)C1 + hydrogen atom, [H]", "enthalpy_of_homolysis_kcal_per_mol": 97.5}
{"bond": "C-H", "radicals_formed": "NC(=O)C1CC[C](CCCC2CC(S)C2)C1 + hydrogen atom, [H]", "enthalpy_of_homolysis_kcal_per_mol": 95.4}
{"bond": "C-H", "radicals_formed": "NC(=O)C1CCC(CCCC2C[C](S)C2)C1 + hydrogen atom, [H]", "enthalpy_of_homolysis_kcal_per_mol": 94.7}
{"bond": "C-C", "radicals_formed": "[CH2]CCC1CCC(C(N)=O)C1 + SC1C[CH]C1", "enthalpy_of_homolysis_kcal_per_mol": 91.0}
{"bond": "C-H", "radicals_formed": "NC(=O)[C]1CCC(CCCC2CC(S)C2)C1 + hydrogen atom, [H]", "enthalpy_of_homolysis_kcal_per_mol": 90.0}
{"bond": "C-C", "radicals_formed": "[CH2]C1CCC(C(N)=O)C1 + [CH2]CC1CC(S)C1", "enthalpy_of_homolysis_kcal_per_mol": 89.7}
{"bond": "C-C", "radicals_formed": "[CH2]CC1CCC(C(N)=O)C1 + [CH2]C1CC(S)C1", "enthalpy_of_homolysis_kcal_per_mol": 88.5}
{"bond": "C-C", "radicals_formed": "NC(=O)C1C[CH]CC1 + [CH2]CCC1CC(S)C1", "enthalpy_of_homolysis_kcal_per_mol": 86.9}
{"bond": "S-H", "radicals_formed": "NC(=O)C1CCC(CCCC2CC([S])C2)C1 + hydrogen atom, [H]", "enthalpy_of_homolysis_kcal_per_mol": 86.8}
{"bond": "C-C", "radicals_formed": "N[C]=O + SC1CC(CCCC2C[CH]CC2)C1", "enthalpy_of_homolysis_kcal_per_mol": 84.1}
{"bond": "C-S", "radicals_formed": "NC(=O)C1CCC(CCCC2C[CH]C2)C1 + sulfanyl radical, [SH]", "enthalpy_of_homolysis_kcal_per_mol": 77.2}